## Conformers of Cc1c(S(C)(=O)=O)cnc(N(C)Cc2nnon2)c1F, computed (gas phase, atoms numbered as in the SMILES, hydrogens last, ±0.4 kJ/mol)

conformer: shape | energy above the lowest (kJ/mol)
1: C2-C3-S4-C5 72°; N9-C10-N11-C12 154°; C10-N11-C13-C14 75°; N11-C13-C14-N15 -172° | 0.0
2: C2-C3-S4-C5 79°; N9-C10-N11-C12 -4°; C10-N11-C13-C14 -70°; N11-C13-C14-N15 71° | 0.3
3: C2-C3-S4-C5 80°; N9-C10-N11-C12 -151°; C10-N11-C13-C14 -76°; N11-C13-C14-N15 172° | 1.1
4: C2-C3-S4-C5 79°; N9-C10-N11-C12 2°; C10-N11-C13-C14 69°; N11-C13-C14-N15 -73° | 2.6
5: C2-C3-S4-C5 80°; N9-C10-N11-C12 2°; C10-N11-C13-C14 63°; N11-C13-C14-N15 78° | 3.6